# Computed bond strengths (gas phase, 298.15 K, machine-learned potential, ±2 kJ/mol)

## C=Cc1ccc(S)nc1

| bond | radicals formed | bond dissociation enthalpy (kJ/mol) |
| --- | --- | --- |
| C-C | vinyl radical ([CH]=C) + Sc1cc[c]cn1 | 491.6 |
| C-S | C=Cc1cc[c]nc1 + sulfanyl radical ([SH]) | 357.5 |
| C-H | [CH]=Cc1ccc(S)nc1 + hydrogen atom ([H]) | 464.5 |
| C-H | C=[C]c1ccc(S)nc1 + hydrogen atom ([H]) | 431.9 |
| C-H | C=Cc1[c]cc(S)nc1 + hydrogen atom ([H]) | 468.0 |
| C-H | C=Cc1c[c]c(S)nc1 + hydrogen atom ([H]) | 474.4 |
| S-H | C=Cc1ccc([S])nc1 + hydrogen atom ([H]) | 356.2 |
| C-H | C=Cc1[c]nc(S)cc1 + hydrogen atom ([H]) | 448.5 |

## C#CC=C(Br)C1CC1

| bond | radicals formed | bond dissociation enthalpy (kJ/mol) |
| --- | --- | --- |
| C-C | [C]#C + [CH]=C(Br)C1CC1 | 572.6 |
| C-Br | C#CC=[C]C1CC1 + bromine atom ([Br]) | 330.9 |
| C-C | C#CC=[C]Br + [CH]1CC1 | 465.8 |
| C-H | [C]#CC=C(Br)C1CC1 + hydrogen atom ([H]) | 536.2 |
| C-H | C#C[C]=C(Br)C1CC1 + hydrogen atom ([H]) | 420.4 |
| C-H | C#CC=C(Br)[C]1CC1 + hydrogen atom ([H]) | 386.4 |
| C-H | C#CC=C(Br)C1[CH]C1 + hydrogen atom ([H]) | 454.8 |